Reaction enthalpies from bond strengths (calculated, gas phase, 298.15 K, bond dissociation enthalpies in kcal/mol, from a machine-learned potential, ±0.5 kcal/mol)

[O-][N+]#CC(F)F + BrBr -> [O-][N+]#CBr + FC(F)Br; broken C-C in [O-][N+]#CC(F)F 91.0, Br-Br in BrBr 46.0; formed C-Br in [O-][N+]#CBr 62.4, C-Br in FC(F)Br 70.0; ΔH 137.0 - 132.4 = 4.6 kcal/mol